## Bond lengths and angles (calculated, isolated molecules, atoms numbered as in the SMILES, hydrogens last)

### CC(C)/C=C/Cc1ccc(C#N)cc1

bond     length (Å)
C1-C2    1.528
C2-C3    1.527
C2-C4    1.498
C4=C5    1.333
C5-C6    1.500
C6-C7    1.510
C7:C8    1.393
C8:C9    1.389
C9:C10   1.394
C10-C11  1.434
C11#N12  1.158
C10:C13  1.398
C13:C14  1.385
C14:C7   1.397

angle        value (degrees)
C1-C2-C3     110.5
C1-C2-C4     110.2
C3-C2-C4     110.6
C2-C4-C5     125.2
C4-C5-C6     124.2
C5-C6-C7     112.1
C6-C7-C8     121.3
C6-C7-C14    120.0
C8-C7-C14    118.8
C7-C8-C9     121.0
C8-C9-C10    119.6
C9-C10-C11   120.0
C9-C10-C13   120.0
C11-C10-C13  120.0

### C=CC[C@@H](O)/C=C/C(=O)B(O)O

bond     length (Å)
C1=C2    1.332
C2-C3    1.496
C3-C4    1.529
C4-O5    1.415
C4-C6    1.496
C6=C7    1.337
C7-C8    1.479
C8=O9    1.230
C8-B10   1.605
B10-O11  1.354
B10-O12  1.350

angle        value (degrees)
C1-C2-C3     124.4
C2-C3-C4     112.7
C3-C4-O5     106.4
C3-C4-C6     111.3
O5-C4-C6     113.3
C4-C6-C7     125.0
C6-C7-C8     121.1
C7-C8-O9     122.2
C7-C8-B10    121.4
O9-C8-B10    116.4
C8-B10-O11   120.0
C8-B10-O12   117.5
O11-B10-O12  122.5

### C=CC[C@@H](O)/C=C\C(=O)B(O)O

bond     length (Å)
C1=C2    1.334
C2-C3    1.496
C3-C4    1.537
C4-O5    1.418
C4-C6    1.503
C6=C7    1.344
C7-C8    1.471
C8=O9    1.233
C8-B10   1.607
B10-O11  1.350
B10-O12  1.354

angle        value (degrees)
C1-C2-C3     123.9
C2-C3-C4     111.5
C3-C4-O5     110.9
C3-C4-C6     112.0
O5-C4-C6     109.9
C4-C6-C7     127.3
C6-C7-C8     124.7
C7-C8-O9     122.7
C7-C8-B10    121.1
O9-C8-B10    116.3
C8-B10-O11   117.3
C8-B10-O12   120.2
O11-B10-O12  122.5

### C=C[C@@]1(C)CCc2ccncc2CC[C@H]1Sc1nccnn1

bond     length (Å)
C1=C2    1.332
C2-C3    1.509
C3-C4    1.526
C3-C5    1.540
C5-C6    1.546
C6-C7    1.499
C7:C8    1.391
C8:C9    1.389
C9:N10   1.333
N10:C11  1.335
C11:C12  1.395
C12-C13  1.506
C13-C14  1.546
C14-C15  1.542
C15-S16  1.828
S16-C17  1.744
C17:N18  1.349
N18:C19  1.315
C19:C20  1.399
C20:N21  1.323
N21:N22  1.336
C15-C3   1.555
N22:C17  1.335
C12:C7   1.401

angle      value (degrees)
C1-C2-C3   126.6
C2-C3-C4   112.3
C2-C3-C5   106.3
C2-C3-C15  109.7
C4-C3-C5   109.1
C4-C3-C15  109.1
C5-C3-C15  110.2
C3-C5-C6   115.9
C5-C6-C7   110.2
C6-C7-C8   120.9
C6-C7-C12  121.0
C8-C7-C12  117.9
C7-C8-C9   119.8
C8-C9-N10  123.3